# Calculated bond dissociation enthalpy by substituent (isolated molecules, 298.15 K, ±2 kJ/mol)

{"substituent": "dimethylamino", "molecule": "CN(C)C1CCN(C=O)C1", "product": "CN(C)C1C[CH]N(C=O)C1 + [H]", "bond_dissociation_enthalpy_kj_per_mol": 382.5}
{"substituent": "H", "molecule": "O=CN1CCCC1", "product": "O=CN1[CH]CCC1 + [H]", "bond_dissociation_enthalpy_kj_per_mol": 383.1}
{"substituent": "methoxycarbonyl", "molecule": "COC(=O)C1CCN(C=O)C1", "product": "COC(=O)C1C[CH]N(C=O)C1 + [H]", "bond_dissociation_enthalpy_kj_per_mol": 384.4}
{"substituent": "phenyl", "molecule": "O=CN1CCC(c2ccccc2)C1", "product": "O=CN1[CH]CC(c2ccccc2)C1 + [H]", "bond_dissociation_enthalpy_kj_per_mol": 384.5}
{"substituent": "methylsulfonyl", "molecule": "CS(=O)(=O)C1CCN(C=O)C1", "product": "CS(=O)(=O)C1C[CH]N(C=O)C1 + [H]", "bond_dissociation_enthalpy_kj_per_mol": 385.1}
{"substituent": "acetoxy", "molecule": "CC(=O)OC1CCN(C=O)C1", "product": "CC(=O)OC1C[CH]N(C=O)C1 + [H]", "bond_dissociation_enthalpy_kj_per_mol": 385.2}
{"substituent": "hydroxy", "molecule": "O=CN1CCC(O)C1", "product": "O=CN1[CH]CC(O)C1 + [H]", "bond_dissociation_enthalpy_kj_per_mol": 386.2}
{"substituent": "bromo", "molecule": "O=CN1CCC(Br)C1", "product": "O=CN1[CH]CC(Br)C1 + [H]", "bond_dissociation_enthalpy_kj_per_mol": 386.6}

{"substituent": "H", "molecule": "CNC(=O)C(N)C(=O)OC", "product": "CNC(=O)[CH]C(=O)OC + [NH2]", "bond_dissociation_enthalpy_kj_per_mol": 328.4}
{"substituent": "silyl", "molecule": "COC(=O)C(N)C(=O)NC[SiH3]", "product": "COC(=O)[CH]C(=O)NC[SiH3] + [NH2]", "bond_dissociation_enthalpy_kj_per_mol": 328.6}
{"substituent": "ethynyl", "molecule": "C#CCNC(=O)C(N)C(=O)OC", "product": "C#CCNC(=O)[CH]C(=O)OC + [NH2]", "bond_dissociation_enthalpy_kj_per_mol": 329.7}
{"substituent": "vinyl", "molecule": "C=CCNC(=O)C(N)C(=O)OC", "product": "C=CCNC(=O)[CH]C(=O)OC + [NH2]", "bond_dissociation_enthalpy_kj_per_mol": 330.4}
{"substituent": "dimethylamino", "molecule": "COC(=O)C(N)C(=O)NCN(C)C", "product": "COC(=O)[CH]C(=O)NCN(C)C + [NH2]", "bond_dissociation_enthalpy_kj_per_mol": 330.4}
{"substituent": "formyl", "molecule": "COC(=O)C(N)C(=O)NCC=O", "product": "COC(=O)[CH]C(=O)NCC=O + [NH2]", "bond_dissociation_enthalpy_kj_per_mol": 330.9}
{"substituent": "methoxy", "molecule": "COCNC(=O)C(N)C(=O)OC", "product": "COCNC(=O)[CH]C(=O)OC + [NH2]", "bond_dissociation_enthalpy_kj_per_mol": 331.6}
{"substituent": "methoxycarbonyl", "molecule": "COC(=O)CNC(=O)C(N)C(=O)OC", "product": "COC(=O)[CH]C(=O)NCC(=O)OC + [NH2]", "bond_dissociation_enthalpy_kj_per_mol": 332.5}

{"substituent": "amino", "molecule": "CC(CN)CC1CC1", "product": "CC([CH]N)CC1CC1 + [H]", "bond_dissociation_enthalpy_kj_per_mol": 385.6}
{"substituent": "acetamido", "molecule": "CC(=O)NCC(C)CC1CC1", "product": "CC(=O)N[CH]C(C)CC1CC1 + [H]", "bond_dissociation_enthalpy_kj_per_mol": 388.7}
{"substituent": "methoxycarbonyl", "molecule": "COC(=O)CC(C)CC1CC1", "product": "COC(=O)[CH]C(C)CC1CC1 + [H]", "bond_dissociation_enthalpy_kj_per_mol": 392.0}
{"substituent": "mercapto", "molecule": "CC(CS)CC1CC1", "product": "CC([CH]S)CC1CC1 + [H]", "bond_dissociation_enthalpy_kj_per_mol": 394.5}
{"substituent": "carbamoyl", "molecule": "CC(CC(N)=O)CC1CC1", "product": "CC([CH]C(N)=O)CC1CC1 + [H]", "bond_dissociation_enthalpy_kj_per_mol": 396.1}
{"substituent": "cyclopropyl", "molecule": "CC(CC1CC1)CC1CC1", "product": "CC([CH]C1CC1)CC1CC1 + [H]", "bond_dissociation_enthalpy_kj_per_mol": 406.2}
{"substituent": "nitro", "molecule": "CC(CC1CC1)C[N+](=O)[O-]", "product": "CC([CH][N+](=O)[O-])CC1CC1 + [H]", "bond_dissociation_enthalpy_kj_per_mol": 407.5}
{"substituent": "aminomethyl", "molecule": "CC(CCN)CC1CC1", "product": "CC([CH]CN)CC1CC1 + [H]", "bond_dissociation_enthalpy_kj_per_mol": 411.9}